# Vibrations, calculated (gas phase, harmonic)

## ClC/C=C/C=C/C=C/Oc1ccccc1, C13H13ClO

Harmonic vibrations (cm^-1): 19, 29, 48, 54, 80, 100, 165, 190, 202, 226, 253, 306, 358, 384, 398, 420, 474, 503, 529, 578, 622, 629, 704, 716, 769, 814, 837, 838, 859, 887, 911, 920, 931, 970, 982, 1000, 1017, 1018, 1044, 1098, 1099, 1135, 1158, 1169, 1174, 1190, 1204, 1247, 1270, 1280, 1298, 1323, 1326, 1328, 1339, 1354, 1384, 1491, 1492, 1530, 1639, 1641, 1652, 1693, 1706, 3088, 3138, 3139, 3148, 3153, 3163, 3167, 3180, 3187, 3194, 3205, 3210, 3216
Zero-point energy: 140.4 kcal/mol
Entropy at 298.15 K (vibrations below 60 cm^-1 counted as 60): 516.8 J/(mol K)
Rotational constants (GHz): 2.425, 0.105, 0.102

## O=C1CC[C@H](Cl)N1, C4H6ClNO

Harmonic vibrations (cm^-1): 94, 143, 327, 380, 476, 521, 589, 628, 673, 776, 830, 898, 939, 1012, 1049, 1116, 1179, 1226, 1249, 1279, 1320, 1332, 1385, 1440, 1471, 1497, 1816, 3072, 3080, 3148, 3150, 3156, 3635
Zero-point energy: 64.2 kcal/mol
Entropy at 298.15 K (vibrations below 60 cm^-1 counted as 60): 337.1 J/(mol K)
Rotational constants (GHz): 4.157, 1.582, 1.380

## CCO[C@H]1C[C@H]2NCN[C@]2(OC)[C@H]1OC(C)C, C12H24N2O3

Harmonic vibrations (cm^-1): 40, 50, 62, 74, 88, 94, 121, 138, 175, 185, 213, 223, 239, 243, 246, 261, 270, 298, 324, 334, 369, 422, 441, 477, 500, 529, 578, 604, 675, 695, 728, 785, 808, 816, 822, 856, 895, 902, 931, 942, 952, 957, 966, 1008, 1013, 1034, 1049, 1064, 1112, 1126, 1137, 1151, 1157, 1164, 1177, 1179, 1182, 1189, 1201, 1216, 1221, 1230, 1239, 1267, 1297, 1306, 1318, 1338, 1346, 1368, 1381, 1383, 1401, 1404, 1407, 1412, 1417, 1422, 1433, 1445, 1469, 1488, 1488, 1489, 1493, 1494, 1497, 1503, 1509, 1515, 1525, 1527, 1535, 2982, 2999, 3036, 3037, 3040, 3043, 3044, 3046, 3058, 3062, 3090, 3098, 3113, 3114, 3117, 3123, 3124, 3125, 3130, 3136, 3140, 3146, 3508, 3549
Zero-point energy: 230.0 kcal/mol
Entropy at 298.15 K (vibrations below 60 cm^-1 counted as 60): 572.5 J/(mol K)
Rotational constants (GHz): 0.653, 0.386, 0.317

## CCO[C@H]1C[C@H]2NCN[C@]2(OC)[C@@H]1OC(C)C, C12H24N2O3

Harmonic vibrations (cm^-1): 35, 46, 65, 73, 82, 92, 111, 134, 147, 186, 207, 218, 235, 242, 245, 256, 281, 308, 323, 348, 375, 411, 444, 461, 487, 547, 592, 600, 622, 679, 744, 810, 829, 840, 859, 882, 905, 913, 932, 945, 951, 955, 978, 995, 1023, 1050, 1070, 1090, 1115, 1121, 1135, 1154, 1158, 1170, 1176, 1184, 1189, 1192, 1199, 1207, 1212, 1226, 1259, 1262, 1282, 1304, 1307, 1318, 1350, 1363, 1371, 1376, 1384, 1399, 1406, 1413, 1417, 1422, 1438, 1441, 1466, 1488, 1488, 1492, 1492, 1499, 1502, 1503, 1508, 1516, 1523, 1526, 1532, 2974, 2986, 3007, 3012, 3015, 3019, 3039, 3044, 3050, 3058, 3071, 3085, 3093, 3117, 3118, 3122, 3126, 3129, 3132, 3136, 3143, 3143, 3505, 3538
Zero-point energy: 229.8 kcal/mol
Entropy at 298.15 K (vibrations below 60 cm^-1 counted as 60): 576.0 J/(mol K)
Rotational constants (GHz): 0.543, 0.394, 0.299

## CP(C)[C@@H]1C[C@@H](Sc2ccccc2)C1, C12H17PS

Harmonic vibrations (cm^-1): 35, 39, 53, 68, 88, 140, 176, 191, 205, 220, 232, 268, 302, 302, 372, 396, 416, 436, 525, 536, 624, 655, 698, 709, 716, 730, 763, 816, 831, 835, 863, 874, 902, 938, 942, 950, 964, 992, 994, 1009, 1017, 1036, 1045, 1057, 1083, 1091, 1121, 1164, 1173, 1194, 1201, 1252, 1261, 1267, 1274, 1303, 1313, 1314, 1330, 1341, 1466, 1468, 1471, 1476, 1477, 1481, 1498, 1512, 1620, 1631, 3021, 3024, 3039, 3055, 3059, 3082, 3110, 3111, 3115, 3118, 3125, 3126, 3181, 3187, 3196, 3201, 3209
Zero-point energy: 162.5 kcal/mol
Entropy at 298.15 K (vibrations below 60 cm^-1 counted as 60): 518.5 J/(mol K)
Rotational constants (GHz): 1.086, 0.260, 0.250

## COC(=O)CC(=C=O)c1ccccc1, C11H10O3

Harmonic vibrations (cm^-1): 14, 36, 63, 69, 118, 140, 156, 174, 234, 288, 346, 391, 408, 424, 461, 497, 547, 593, 627, 688, 704, 720, 762, 796, 851, 862, 919, 941, 985, 1002, 1013, 1035, 1057, 1077, 1110, 1175, 1186, 1200, 1215, 1220, 1281, 1311, 1315, 1329, 1372, 1416, 1469, 1479, 1491, 1497, 1508, 1540, 1626, 1652, 1792, 2172, 3064, 3068, 3119, 3150, 3163, 3184, 3184, 3192, 3200, 3210
Zero-point energy: 117.1 kcal/mol
Entropy at 298.15 K (vibrations below 60 cm^-1 counted as 60): 481.1 J/(mol K)
Rotational constants (GHz): 0.902, 0.523, 0.390